Conformers, computed (gas phase, atoms numbered as in the SMILES, hydrogens last, ±0.1 kcal/mol)

**O=C(Oc1cccnn1)c1cnncn1**

conformer: shape | ΔE (kcal/mol)
- 1: O1-C2-O3-C4 -142°; C2-O3-C4-C5 -155°; O1-C2-C10-C11 26° | 0.00
- 2: O1-C2-O3-C4 7°; C2-O3-C4-C5 -104°; O1-C2-C10-C11 -4° | 0.01
- 3: O1-C2-O3-C4 2°; C2-O3-C4-C5 -56°; O1-C2-C10-C11 -170° | 0.59
- 4: O1-C2-O3-C4 137°; C2-O3-C4-C5 163°; O1-C2-C10-C11 143° | 3.93

**O=C(Oc1ccco1)C1CCCC1**

- 1: O1-C2-O3-C4 1°; C2-O3-C4-C5 0°; O1-C2-C9-C10 14° | 0.00
- 2: O1-C2-O3-C4 -2°; C2-O3-C4-C5 -2°; O1-C2-C9-C10 -28° | 0.06
- 3: O1-C2-O3-C4 -2°; C2-O3-C4-C5 4°; O1-C2-C9-C10 106° | 0.22
- 4: O1-C2-O3-C4 0°; C2-O3-C4-C5 1°; O1-C2-C9-C10 -111° | 0.47
- 5: O1-C2-O3-C4 1°; C2-O3-C4-C5 -103°; O1-C2-C9-C10 93° | 0.48

**O=C(Oc1ccco1)[C@H]1CCO[C@H]2CCO[C@@H]21**

- 1: O1-C2-O3-C4 1°; C2-O3-C4-C5 -3°; O1-C2-C9-C10 -71°; C2 on C9 equatorial; C14 on C13 equatorial; O16 on C17 equatorial | 0.00
- 2: O1-C2-O3-C4 -1°; C2-O3-C4-C5 -2°; O1-C2-C9-C10 -61°; C2 on C9 equatorial; C14 on C13 equatorial; O16 on C17 equatorial | 0.01
- 3: O1-C2-O3-C4 -2°; C2-O3-C4-C5 3°; O1-C2-C9-C10 -51°; C2 on C9 equatorial; C14 on C13 equatorial; O16 on C17 equatorial | 0.08
- 4: O1-C2-O3-C4 0°; C2-O3-C4-C5 -1°; O1-C2-C9-C10 105°; C2 on C9 equatorial; C14 on C13 equatorial; O16 on C17 equatorial | 0.30
- 5: O1-C2-O3-C4 -3°; C2-O3-C4-C5 -98°; O1-C2-C9-C10 -49°; C2 on C9 equatorial; C14 on C13 equatorial; O16 on C17 equatorial | 0.43

**O=C(Oc1ccco1)[C@H]1CCO[C@@H]2CCO[C@H]21**

- 1: O1-C2-O3-C4 -4°; C2-O3-C4-C5 1°; O1-C2-C9-C10 -39°; C2 on C9 axial; C14 on C13 equatorial; O16 on C17 equatorial | 0.00
- 2: O1-C2-O3-C4 -3°; C2-O3-C4-C5 3°; O1-C2-C9-C10 -36°; C2 on C9 axial; C14 on C13 equatorial; O16 on C17 equatorial | 0.00
- 3: O1-C2-O3-C4 -2°; C2-O3-C4-C5 -101°; O1-C2-C9-C10 -41°; C2 on C9 axial; C14 on C13 equatorial; O16 on C17 equatorial | 0.20
- 4: O1-C2-O3-C4 -5°; C2-O3-C4-C5 107°; O1-C2-C9-C10 -34°; C2 on C9 axial; C14 on C13 equatorial; O16 on C17 equatorial | 0.59
- 5: O1-C2-O3-C4 -4°; C2-O3-C4-C5 -5°; O1-C2-C9-C10 -39° | 4.22

**O=C(Oc1cccs1)c1cccc2cncnc12**

- 1: O1-C2-O3-C4 6°; C2-O3-C4-C5 -6°; O1-C2-C9-C10 40° | 0.00
- 2: O1-C2-O3-C4 -9°; C2-O3-C4-C5 74°; O1-C2-C9-C10 -48° | 0.22
- 3: O1-C2-O3-C4 1°; C2-O3-C4-C5 7°; O1-C2-C9-C10 -132° | 0.93
- 4: O1-C2-O3-C4 -173°; C2-O3-C4-C5 -98°; O1-C2-C9-C10 74° | 2.30
- 5: O1-C2-O3-C4 -167°; C2-O3-C4-C5 60°; O1-C2-C9-C10 59° | 2.52

**O=C(Oc1cccs1)n1cncn1**

- 1: O1-C2-O3-C4 0°; C2-O3-C4-C5 -179°; O1-C2-N9-C10 0° | 0.00
- 2: O1-C2-O3-C4 0°; C2-O3-C4-C5 0°; O1-C2-N9-C10 0° | 0.95
- 3: O1-C2-O3-C4 0°; C2-O3-C4-C5 1°; O1-C2-N9-C10 -180° | 2.04